Reaction energies, calculated (isolated molecules, 298.15 K, from a machine-learned potential, ±0.8 kcal/mol):

| reaction | type | reaction enthalpy (kcal/mol) |
| --- | --- | --- |
| CP(C)c1ccc(Cn2ncnn2)nn1 + C = Cc1ccc(P(C)C)nn1 + Cn1ncnn1 | exchange of groups with methane | 1.9 |
| CP(C)c1ccc(NO)cc1N + ClCl = CP(C)c1c(N)cc(NO)cc1Cl + Cl | chlorination of the aromatic ring | -27.1 |